Geometry, computed (gas phase, Å, at the energy minimum):

20
C9H7ClO3
H 0.40 -2.69 -3.50
C -0.06 0.36 1.64
O 0.59 -0.61 1.92
O -0.64 0.58 0.44
C 0.19 -2.02 -2.68
H -2.29 -1.18 -0.52
H -0.19 1.20 3.60
Cl 0.30 4.04 3.33
C -1.33 -1.18 -1.01
H 2.15 -1.12 -2.70
H -1.82 -2.72 -2.42
C -0.34 -0.32 -0.58
C -0.34 1.51 2.57
H 1.66 0.41 -0.81
C -1.06 -2.04 -2.07
C 0.91 -0.28 -1.17
O 1.45 2.67 1.45
C 0.60 2.65 2.27
C 1.17 -1.14 -2.23
H -1.36 1.87 2.46
SMILES: O=C(Cl)CC(=O)Oc1ccccc1

11
C3H2ClNO4
O 1.91 -1.09 -0.10
H 0.49 0.18 -1.85
C -1.29 -0.16 -0.74
C 1.01 -0.37 0.13
N 0.65 -0.08 1.61
O 1.20 -0.76 2.45
C 0.12 0.36 -0.84
H 0.12 1.43 -0.64
O -0.15 0.83 1.79
O -1.63 -1.13 -0.14
Cl -2.43 0.80 -1.68
SMILES: O=C(Cl)CC(=O)[N+](=O)[O-]

22
C10H6ClF3O2
C -0.64 -0.32 -0.44
H -1.87 1.13 -1.42
C 0.99 -2.74 -1.61
C -1.14 0.97 -0.63
C -1.15 -1.40 -1.34
F 1.63 3.61 1.40
C -0.48 -2.77 -1.28
H -0.58 -3.21 -0.29
O 1.87 -3.17 -0.95
C 0.21 1.75 1.19
C 0.70 2.89 2.04
F 1.23 2.48 3.18
H -0.99 -3.40 -2.01
H 0.68 -1.56 0.74
F -0.30 3.74 2.34
C -0.72 2.01 0.18
C 0.71 0.47 1.39
H -1.10 3.00 0.04
Cl 1.31 -1.98 -3.18
C 0.28 -0.57 0.57
O -2.08 -1.22 -2.09
H 1.43 0.29 2.18
SMILES: O=C(Cl)CC(=O)c1ccc(C(F)(F)F)cc1

16
C7H5ClO2S
Cl 3.23 -0.90 -0.20
H -2.39 2.47 -2.08
S -1.39 0.26 -2.04
O 0.02 -2.26 -1.31
C 0.09 -1.41 -0.45
H -1.49 2.97 0.33
C -0.61 0.94 0.31
O 2.15 -0.01 1.98
C -1.81 1.81 -1.46
H -0.14 0.93 1.28
C 0.84 -1.69 0.86
C -0.55 -0.10 -0.59
H 0.17 -1.58 1.71
C -1.33 2.05 -0.20
C 2.00 -0.76 1.08
H 1.21 -2.71 0.79
SMILES: O=C(Cl)CC(=O)c1cccs1

16
C6H7FO2
H 1.92 1.49 -0.44
H 0.87 -0.85 1.28
C -2.84 0.34 -0.10
C 0.92 -0.31 0.34
C -1.61 -0.21 0.55
C 2.01 -0.70 -0.64
O -0.43 0.75 -1.28
H 2.84 0.65 0.91
F -2.95 1.66 0.13
C -0.36 0.14 -0.24
C 2.12 0.58 0.10
H 2.64 -1.53 -0.35
O -3.65 -0.24 -0.74
H -1.70 -1.30 0.61
H -1.51 0.18 1.56
H 1.73 -0.65 -1.68
SMILES: O=C(F)CC(=O)C1CC1

16
C5H7FO3
C 0.60 2.12 -0.46
O 1.95 1.95 -0.08
O -1.55 -2.73 1.90
H -0.39 -1.94 -0.93
H 0.55 0.34 -1.68
H -1.88 -1.29 -0.23
O 0.36 0.04 1.35
C -0.03 0.80 -0.88
C -0.83 -1.49 -0.04
C -0.11 -0.18 0.26
F 0.51 -2.97 1.18
H 0.02 2.57 0.34
C -0.72 -2.44 1.12
H 1.95 1.46 0.74
H -1.04 0.96 -1.27
H 0.60 2.81 -1.31
SMILES: O=C(F)CC(=O)CCO